**Calculated proton affinities of Oc1ccccc1S (isolated molecules, 298.15 K, ±0.5 kcal/mol)**

| ion formed | atom | proton affinity (kcal/mol) |
| --- | --- | --- |
| Oc1ccccc1[SH2+] | S | 191.4 |
| [OH2+]c1ccccc1S | O | 181.8 |